Computed proton affinities of CN=NCC(N)=O (gas phase, 298.15 K, ±0.4 kcal/mol)

ion formed: atom, proton affinity (kcal/mol)
CN=NCC(N)=[OH+]: O, 214.2